Bond dissociation enthalpy by substituent (calculated, gas phase, 298.15 K, ±3 kJ/mol):

| substituent | molecule | product | bond dissociation enthalpy (kJ/mol) |
| --- | --- | --- | --- |
| carbamoyl | NC(=O)C1C=CC=CC=C1 | NC(=O)C1C=C[C]=CC=C1 + [H] | 450.7 |
| dihydroxyboryl | OB(O)C1C=CC=CC=C1 | OB(O)C1C=C[C]=CC=C1 + [H] | 451.2 |
| methylsulfonyl | CS(=O)(=O)C1C=CC=CC=C1 | CS(=O)(=O)C1C=C[C]=CC=C1 + [H] | 452.1 |
| cyclopropyl | C1=CC=CC(C2CC2)C=C1 | [C]1=CC=CC(C2CC2)C=C1 + [H] | 452.1 |
| silyl | [SiH3]C1C=CC=CC=C1 | [SiH3]C1C=C[C]=CC=C1 + [H] | 452.1 |
| amino | NC1C=CC=CC=C1 | NC1C=C[C]=CC=C1 + [H] | 452.3 |
| 2-hydroxyethyl | OCCC1C=CC=CC=C1 | OCCC1C=C[C]=CC=C1 + [H] | 452.5 |
| isopropyl | CC(C)C1C=CC=CC=C1 | CC(C)C1C=C[C]=CC=C1 + [H] | 452.6 |
| chloromethyl | ClCC1C=CC=CC=C1 | ClCC1C=C[C]=CC=C1 + [H] | 452.6 |
| 4-methoxyphenyl | COc1ccc(C2C=CC=CC=C2)cc1 | COc1ccc(C2C=C[C]=CC=C2)cc1 + [H] | 452.6 |
| 2-furyl | C1=CC=CC(c2ccco2)C=C1 | [C]1=CC=CC(c2ccco2)C=C1 + [H] | 452.9 |
| ethynyl | C#CC1C=CC=CC=C1 | C#CC1C=C[C]=CC=C1 + [H] | 452.9 |
| carboxy | O=C(O)C1C=CC=CC=C1 | O=C(O)C1C=C[C]=CC=C1 + [H] | 453.0 |
| acetyl | CC(=O)C1C=CC=CC=C1 | CC(=O)C1C=C[C]=CC=C1 + [H] | 453.6 |
| trifluoromethoxy | FC(F)(F)OC1C=CC=CC=C1 | FC(F)(F)OC1C=C[C]=CC=C1 + [H] | 454.1 |
| methylsulfinyl | CS(=O)C1C=CC=CC=C1 | CS(=O)C1C=C[C]=CC=C1 + [H] | 454.1 |
| nitro | O=[N+]([O-])C1C=CC=CC=C1 | O=[N+]([O-])C1C=C[C]=CC=C1 + [H] | 455.0 |
| isopropenyl | C=C(C)C1C=CC=CC=C1 | C=C(C)C1C=C[C]=CC=C1 + [H] | 455.3 |
| bromo | BrC1C=CC=CC=C1 | BrC1C=C[C]=CC=C1 + [H] | 455.8 |
| chloro | ClC1C=CC=CC=C1 | ClC1C=C[C]=CC=C1 + [H] | 456.3 |

| substituent | molecule | product | bond dissociation enthalpy (kJ/mol) |
| --- | --- | --- | --- |
| ethyl | CCCC(C)OC(=O)CS | CCCC(C)O[C]=O + [CH2]S | 354.8 |
| H | CC(C)OC(=O)CS | CC(C)O[C]=O + [CH2]S | 354.8 |
| fluoromethyl | CC(CCF)OC(=O)CS | CC(CCF)O[C]=O + [CH2]S | 355.0 |
| acetoxy | CC(=O)OCC(C)OC(=O)CS | CC(=O)OCC(C)O[C]=O + [CH2]S | 357.3 |
| cyanomethyl | CC(CCC#N)OC(=O)CS | CC(CCC#N)O[C]=O + [CH2]S | 357.5 |
| 4-fluorophenyl | CC(Cc1ccc(F)cc1)OC(=O)CS | CC(Cc1ccc(F)cc1)O[C]=O + [CH2]S | 357.7 |
| carboxy | CC(CC(=O)O)OC(=O)CS | CC(CC(=O)O)O[C]=O + [CH2]S | 358.2 |

| substituent | molecule | product | bond dissociation enthalpy (kJ/mol) |
| --- | --- | --- | --- |
| 4-methylphenyl | Cc1ccc(CC(C(=O)O)S(C)(=O)=O)cc1 | [CH2]c1ccc(C)cc1 + CS(=O)(=O)[CH]C(=O)O | 327.2 |
| cyano | CS(=O)(=O)C(CC#N)C(=O)O | CS(=O)(=O)[CH]C(=O)O + [CH2]C#N | 332.9 |
| methoxycarbonyl | COC(=O)CC(C(=O)O)S(C)(=O)=O | [CH2]C(=O)OC + CS(=O)(=O)[CH]C(=O)O | 359.7 |
| cyanomethyl | CS(=O)(=O)C(CCC#N)C(=O)O | CS(=O)(=O)[CH]C(=O)O + [CH2]CC#N | 375.7 |
| H | CC(C(=O)O)S(C)(=O)=O | [CH3] + CS(=O)(=O)[CH]C(=O)O | 376.5 |
| methylsulfonyl | CS(=O)(=O)CC(C(=O)O)S(C)(=O)=O | [CH2]S(C)(=O)=O + CS(=O)(=O)[CH]C(=O)O | 378.3 |